Computed geometry (gas phase, Å, at the energy minimum):

44
C16H21N3O4
H 3.02 -1.45 3.85
H 3.46 0.14 3.27
H -4.12 3.03 -3.36
H 3.15 -2.41 1.71
C 2.30 -0.74 0.69
C -4.36 1.98 -3.18
H -5.07 1.04 -6.94
H -3.89 -0.18 -6.48
H 2.27 -1.27 -0.26
O -0.50 1.07 1.21
H 0.54 0.72 5.34
C 0.72 -0.36 5.34
H -1.61 2.47 -3.13
H 0.65 -1.85 1.49
H 1.75 -0.52 5.65
N -3.67 0.33 -1.57
N -2.76 -0.31 -0.85
H 5.01 -0.01 1.30
C 3.30 -1.33 1.69
C 1.37 -0.36 2.89
C -0.10 0.01 0.86
C 4.73 -1.05 1.35
H -5.30 1.89 -2.64
H 2.55 0.31 0.50
H 5.40 -3.04 1.17
O -2.82 2.44 -5.28
C 2.86 -0.74 3.04
O -4.58 1.32 -4.43
C 5.65 -1.99 1.12
H 0.08 -0.81 6.10
C -4.03 0.88 -6.67
H -0.58 -0.77 3.69
C -3.28 1.31 -2.38
C -3.72 1.64 -5.42
N -1.02 1.04 -1.75
H -3.37 1.22 -7.46
O -0.60 -0.64 -0.25
H 0.60 -2.03 3.99
C -1.93 1.67 -2.47
C -1.50 0.08 -0.98
C 0.46 -0.95 3.97
H 1.26 0.73 2.92
H 6.67 -1.73 0.88
C 0.99 -0.81 1.48

Structure: C=C[C@H]1C[C@H](CC)[C@@H](C(=O)Oc2ncc(COC(C)=O)nn2)C1

44
C16H21N3O4
H 0.18 1.18 -7.80
H 1.13 -0.73 -3.40
H 3.27 2.78 1.00
C 0.19 -2.33 5.78
H 0.81 2.62 0.92
H 2.03 0.39 3.94
C -0.01 -0.33 4.29
O 0.85 -0.34 -5.84
H -1.54 1.75 2.11
H 3.34 1.62 2.32
N 0.13 -0.01 -1.74
H 0.45 2.18 3.35
H 0.23 -3.40 5.93
C 2.73 2.39 1.86
C 1.37 1.85 1.45
H 0.25 -1.70 6.67
C -0.67 0.60 -7.46
H -1.82 -2.62 -4.79
N -2.17 -1.05 -2.86
C 0.55 1.36 2.64
C -1.32 0.09 3.55
H 0.04 0.21 5.24
H 1.50 1.03 0.74
O -1.30 -1.01 -5.87
H 1.38 -0.63 2.65
C -0.26 -0.27 -6.32
C -1.00 -1.90 -4.79
H 2.62 3.20 2.58
H -1.90 -0.79 3.27
O -0.60 -1.14 1.03
H -1.06 -0.02 -8.27
O -1.20 0.75 -0.04
C -0.99 -1.17 -3.47
H -0.05 -2.39 -4.97
C 0.17 -0.64 -2.90
N -2.22 -0.42 -1.69
C -1.09 0.06 -1.21
C -0.89 0.90 2.31
H -1.94 0.70 4.19
C 1.13 0.15 3.38
C -0.87 0.03 1.09
H -0.02 -2.44 3.70
C 0.05 -1.79 4.57
H -1.47 1.26 -7.14

Structure: C=C[C@H]1C[C@@H](CC)[C@@H](C(=O)Oc2ncc(COC(C)=O)nn2)C1

38
C13H20N4O
H -0.42 -1.61 -3.23
H -2.97 -0.78 0.70
C -3.26 -1.30 -0.21
O -1.22 1.11 2.46
H 1.55 2.36 6.53
H -1.01 -2.69 -1.06
C 1.42 0.46 -3.49
C 0.01 1.09 2.44
C 0.47 0.15 -2.37
N 0.75 0.77 1.37
C 0.06 -1.32 -2.30
C 0.80 1.45 3.64
H 1.75 0.73 1.49
C -0.88 -1.61 -1.12
C -0.23 -1.14 0.18
H 1.64 -1.45 -4.37
H 0.69 -1.72 0.34
H 1.34 1.66 -1.08
H -3.30 -2.37 0.00
N 1.45 2.05 5.58
H -2.22 0.06 -1.50
H -4.26 -0.98 -0.48
C 0.14 0.33 0.12
H -0.88 -1.32 1.04
H -0.66 2.04 5.24
C 1.09 0.60 -1.04
H 2.60 -0.08 -5.14
H -0.42 0.76 -2.53
H -0.77 0.93 0.01
H -2.67 -1.43 -2.28
N 2.16 1.40 3.69
C 0.33 1.87 4.86
N 2.56 1.77 4.87
H 2.02 0.05 -0.88
H 0.96 -1.93 -2.19
C -2.28 -1.02 -1.35
H 1.74 1.50 -3.55
C 1.91 -0.41 -4.38

Structure: C=C[C@H]1C[C@H](CC)C[C@@H](NC(=O)c2c[nH]nn2)C1